# Computed electron affinities of radicals (gas phase, 298.15 K, ±0.02 eV)

radical                     anion                        electron affinity (eV)
CC(C)C1CCCC(N(C)C)[N]1      CC(C)C1CCCC(N(C)C)[N-]1      1.141
CC(C)C1CCCC(Cc2ccccc2)[N]1  CC(C)C1CCCC(Cc2ccccc2)[N-]1  1.220
CC(C)C1CCCC(CO)[N]1         CC(C)C1CCCC(CO)[N-]1         1.450
CC(C)C1CCCC(C[O])N1         CC(C)C1CCCC(C[O-])N1         2.088